## Calculated molecules in contact (isolated molecules, best geometry found, against the relaxed molecules far apart, from a machine-learned potential, ±0.004 eV)

pair: binding energy (eV) | closest contact
benzene, c1ccccc1 with naphthalene, c1ccc2ccccc2c1: 0.178 | H···C 3.32 Å